Vibrations of CS[C@@H]1CCCCC[C@@H]1CCCN1CNC[C@H]1C(N)=O, C15H29N3OS, computed (gas phase, harmonic):

Frequencies (harmonic, cm-1): 19, 26, 31, 42, 46, 66, 68, 78, 110, 138, 164, 188, 195, 197, 237, 253, 272, 294, 304, 312, 319, 328, 356, 388, 396, 406, 470, 492, 532, 540, 546, 579, 637, 650, 682, 713, 743, 758, 777, 792, 794, 822, 850, 874, 877, 888, 912, 934, 952, 973, 979, 982, 988, 998, 1002, 1014, 1022, 1045, 1047, 1077, 1089, 1095, 1116, 1134, 1136, 1146, 1152, 1157, 1178, 1197, 1214, 1218, 1233, 1246, 1257, 1270, 1286, 1296, 1306, 1317, 1324, 1332, 1335, 1343, 1349, 1356, 1365, 1374, 1378, 1383, 1384, 1390, 1395, 1403, 1408, 1412, 1421, 1475, 1476, 1479, 1488, 1491, 1492, 1498, 1502, 1508, 1511, 1517, 1526, 1530, 1573, 1762, 2941, 2956, 3007, 3021, 3023, 3026, 3033, 3036, 3038, 3039, 3040, 3041, 3048, 3055, 3058, 3062, 3072, 3075, 3080, 3081, 3084, 3094, 3103, 3125, 3139, 3144, 3514, 3572, 3728
Zero-point energy: 1158.2 kJ/mol
Entropy at 298.15 K (vibrations below 60 cm^-1 counted as 60): 639.7 J/(mol K)
Rotational constants (GHz): 0.487, 0.189, 0.161